Computed bond lengths and angles (gas phase, atoms numbered as in the SMILES, hydrogens last)

**COCC[C@@H](F)[C@@H]1CO1**

bond	length (Å)
C1-O2	1.408
O2-C3	1.411
C3-C4	1.513
C4-C5	1.510
C5-F6	1.398
C5-C7	1.499
C7-C8	1.458
C8-O9	1.433
O9-C7	1.426
C1-H10	1.086
C1-H11	1.094
C1-H12	1.094
C3-H13	1.096
C3-H14	1.096
C4-H15	1.091
C4-H16	1.092
C5-H17	1.090
C7-H18	1.085
C8-H19	1.082
C8-H20	1.081

angle	value (degrees)
C1-O2-C3	111.7
O2-C3-C4	108.1
C3-C4-C5	112.2
C4-C5-F6	108.7
C4-C5-C7	112.7
F6-C5-C7	107.5
C5-C7-C8	120.5
C5-C7-O9	114.4
C8-C7-O9	59.5
C7-C8-O9	59.1
C8-O9-C7	61.3

**CO[C@@](O)(CCCO)[C@H]1CO1**

bond	length (Å)
C1-O2	1.419
O2-C3	1.416
C3-O4	1.397
C3-C5	1.527
C5-C6	1.530
C6-C7	1.518
C7-O8	1.432
C3-C9	1.518
C9-C10	1.459
C10-O11	1.432
O11-C9	1.424
C1-H12	1.089
C1-H13	1.092
C1-H14	1.086
O4-H15	0.968
C5-H16	1.090
C5-H17	1.091
C6-H18	1.094
C6-H19	1.090
C7-H20	1.087
C7-H21	1.091
O8-H22	0.960
C9-H23	1.086
C10-H24	1.082
C10-H25	1.080

angle	value (degrees)
C1-O2-C3	114.2
O2-C3-O4	111.6
O2-C3-C5	106.1
O2-C3-C9	109.0
O4-C3-C5	112.8
O4-C3-C9	108.2
C5-C3-C9	109.0
C3-C5-C6	115.7
C5-C6-C7	115.4
C6-C7-O8	113.0
C3-C9-C10	122.8
C3-C9-O11	115.4
C10-C9-O11	59.6
C9-C10-O11	59.0

**BCc1ccc(F)cc1**

bond	length (Å)
B1-C2	1.557
C2-C3	1.518
C3:C4	1.399
C4:C5	1.389
C5:C6	1.383
C6-F7	1.342
C6:C8	1.383
C8:C9	1.389
C9:C3	1.399
B1-H10	1.191
B1-H11	1.191
C2-H12	1.086
C2-H13	1.086
C4-H14	1.082
C5-H15	1.080
C8-H16	1.079
C9-H17	1.082

angle	value (degrees)
B1-C2-C3	91.4
C2-C3-C4	120.6
C2-C3-C9	120.8
C4-C3-C9	118.4
C3-C4-C5	121.2
C4-C5-C6	118.4
C5-C6-F7	118.8
C5-C6-C8	122.3
F7-C6-C8	118.8
C6-C8-C9	118.4
C8-C9-C3	121.1

**O=C(OCS)c1cccc(Cl)c1**

bond	length (Å)
O1=C2	1.207
C2-O3	1.345
O3-C4	1.430
C4-S5	1.797
C2-C6	1.486
C6:C7	1.393
C7:C8	1.388
C8:C9	1.391
C9:C10	1.389
C10-Cl11	1.730
C10:C12	1.387
C12:C6	1.394
C4-H13	1.084
C4-H14	1.085
S5-H15	1.337
C7-H16	1.080
C8-H17	1.080
C9-H18	1.080
C12-H19	1.078

angle	value (degrees)
O1-C2-O3	123.3
O1-C2-C6	124.3
O3-C2-C6	112.4
C2-O3-C4	114.7
O3-C4-S5	113.9
C2-C6-C7	117.9
C2-C6-C12	121.5
C7-C6-C12	120.6
C6-C7-C8	119.7
C7-C8-C9	120.4
C8-C9-C10	119.2
C9-C10-Cl11	119.3
C9-C10-C12	121.4
Cl11-C10-C12	119.3